## Computed geometry (gas phase, Å, at the energy minimum)

### O=S(=O)(c1ccccn1)[C@H]1CCOC1, C9H11NO3S

25
O=S(=O)(c1ccccn1)[C@H]1CCOC1 C9H11NO3S
C -1.22 0.03 -3.61
N -1.41 -0.35 -1.25
H -0.41 -0.51 3.61
H 0.66 1.50 0.46
C 0.71 -0.64 -2.37
C -0.13 1.34 1.20
H -3.00 0.26 -2.41
H 1.16 1.28 4.12
O 1.95 -0.83 0.29
H 1.75 -0.89 -2.28
C -0.29 -0.17 1.49
C 0.13 -0.29 -3.59
H 2.06 0.98 2.61
H -1.32 -0.49 1.46
H -1.71 0.32 -4.53
H -1.05 1.79 0.85
C -1.95 -0.00 -2.42
C 1.07 0.98 3.08
O 0.18 -2.55 0.52
C -0.12 -0.66 -1.26
H 1.06 -1.20 2.90
O 0.23 1.93 2.43
S 0.56 -1.19 0.31
H 0.72 -0.27 -4.49
C 0.37 -0.36 2.87

Rotational constants (GHz): 1.249, 0.441, 0.391

### CC#CC(=C=O)Cc1ccco1, C10H8O2

20
CC#CC(=C=O)Cc1ccco1 C10H8O2
C 2.20 1.10 0.18
H 3.30 2.79 0.75
C -2.60 -0.50 1.54
C 2.99 1.83 1.16
H 0.53 -2.12 -0.55
H -0.71 -1.70 1.88
H 2.40 2.03 2.05
O -2.21 -0.26 -0.64
H 3.88 1.28 1.44
H -0.56 -1.92 -1.92
C -1.19 -0.99 -0.12
C -0.12 -1.41 -1.06
C 1.53 0.51 -0.64
H -3.07 -0.42 2.51
C 0.72 -0.24 -1.54
H -3.92 0.61 0.13
O 0.59 0.43 -3.93
C -1.37 -1.17 1.21
C 0.66 0.13 -2.81
C -3.05 0.03 0.38

Rotational constants (GHz): 1.078, 0.671, 0.468

### O=CN(O)[C@H]1[C@H](/C=C/B(O)O)CC[C@@]1(Br)C(=O)n1ncnn1, C10H13BBrN5O5

35
O=CN(O)[C@H]1[C@H](/C=C/B(O)O)CC[C@@]1(Br)C(=O)n1ncnn1 C10H13BBrN5O5
N 3.84 -2.28 -3.03
C -1.01 1.31 1.59
N 2.10 -2.06 -1.85
C -0.73 -2.33 0.75
O -0.71 3.74 3.21
Br 2.04 -1.98 1.32
C -1.21 -1.22 1.68
H 1.04 0.36 0.40
H -3.15 4.64 1.40
H -0.56 -1.15 2.56
C -0.86 -0.09 -2.26
C 3.76 -1.04 -2.50
H -1.46 -2.49 -0.04
N 2.69 -0.86 -1.75
O -2.49 4.75 2.08
N 0.10 0.28 -1.38
H -2.60 2.27 0.66
O -1.66 -0.97 -2.04
C 0.21 -0.20 -0.02
O 0.90 1.36 -1.73
C 0.90 -2.49 -1.15
C -1.82 2.36 1.42
B -1.68 3.66 2.26
H -1.92 0.06 0.13
H 4.49 -0.27 -2.68
H -0.72 4.58 3.66
O 0.35 -3.47 -1.54
H 1.76 0.94 -1.86
H -2.23 -1.37 2.03
H -0.82 0.49 -3.19
C -1.08 0.04 0.82
N 2.78 -2.92 -2.61
H -0.52 -3.28 1.24
H -0.22 1.38 2.34
C 0.51 -1.73 0.10

Rotational constants (GHz): 0.384, 0.146, 0.136

### O=CN(O)[C@H]1[C@H](/C=C\B(O)O)CC[C@]1(Br)C(=O)n1ncnn1, C10H13BBrN5O5

35
O=CN(O)[C@H]1[C@H](/C=C\B(O)O)CC[C@]1(Br)C(=O)n1ncnn1 C10H13BBrN5O5
Br -3.02 1.10 -0.87
O -1.73 3.81 1.70
C 3.17 0.06 1.11
O 4.32 0.17 3.39
C -2.14 -1.96 -4.64
H 2.29 -0.63 4.29
O -1.49 1.28 2.11
H -1.96 -1.95 -0.39
C 0.06 -1.45 0.37
H -2.19 -2.35 -5.64
C -0.26 0.98 0.09
C -0.81 -0.08 -2.09
H 0.28 1.61 -0.62
H -0.54 3.62 0.03
N -3.04 -2.27 -3.66
H -1.96 2.06 2.47
H 2.23 0.18 -0.76
C 2.09 0.07 0.31
H 0.22 -2.18 1.15
C -1.42 -1.16 0.12
O 2.12 -0.58 3.35
C -1.04 3.19 0.90
H 4.12 0.18 0.61
N -2.67 -1.62 -2.61
H -1.92 -0.93 1.06
N -1.56 -0.94 -2.96
H 0.58 0.04 1.82
N -1.21 -1.13 -4.23
H 5.04 0.51 2.87
O 0.19 0.41 -2.52
C 0.66 -0.08 0.74
B 3.20 -0.12 2.66
H 0.53 -1.84 -0.55
N -0.80 1.88 1.06
C -1.34 0.14 -0.68

Rotational constants (GHz): 0.351, 0.162, 0.126

### O=CN(O)[C@H]1[C@@H](/C=C/B(O)O)CC[C@@]1(Br)C(=O)n1ncnn1, C10H13BBrN5O5

35
O=CN(O)[C@H]1[C@@H](/C=C/B(O)O)CC[C@@]1(Br)C(=O)n1ncnn1 C10H13BBrN5O5
N -1.04 -0.23 -0.30
O 0.54 4.20 -2.08
N -1.88 -4.34 -0.18
H 0.18 5.50 0.78
H 1.41 -1.41 2.88
C 1.02 1.83 -0.43
B 0.50 4.29 -0.72
H 0.63 -0.97 -1.17
Br 2.15 -2.71 0.56
O -1.03 -0.03 -2.57
C -0.64 -2.61 0.98
O -1.37 -2.71 1.93
H 2.30 0.21 -0.03
H 1.04 1.78 -1.51
O -1.57 0.45 0.81
C -1.53 0.22 -1.51
H -0.23 -0.80 2.72
C 0.54 -1.66 0.91
N -0.34 -3.23 -1.37
C 0.73 -0.88 2.22
C 0.37 -0.59 -0.19
H 0.55 1.27 2.18
N -0.92 -3.40 -0.18
N -1.92 -4.80 -1.39
H -0.78 -4.28 -3.14
C -0.98 -4.12 -2.10
H 0.35 5.03 -2.50
C 0.77 3.02 0.14
C 1.24 0.52 1.81
H -2.46 0.78 -1.37
H 2.22 0.73 2.24
H 0.75 3.08 1.22
H -2.12 -0.20 1.25
C 1.30 0.54 0.28
O 0.20 5.51 -0.17

Rotational constants (GHz): 0.395, 0.152, 0.133

### C=C[C@H]1C[C@](/C=C(/C#N)c2ncc(C(N)=O)nn2)(CN(C)C)N1, C15H19N7O

42
C=C[C@H]1C[C@](/C=C(/C#N)c2ncc(C(N)=O)nn2)(CN(C)C)N1 C15H19N7O
O -1.52 -0.39 5.18
H 2.10 0.72 -2.27
H 1.43 -2.54 -0.96
H -1.17 1.68 -3.45
C -1.86 -0.21 2.84
H 2.17 2.93 -2.44
C -1.82 0.33 4.24
N -3.67 -2.93 -1.90
C 1.12 2.94 -2.73
N 0.72 -0.15 0.01
C -1.80 -1.09 0.42
H -2.13 2.07 5.25
H -1.39 2.90 -2.18
C 2.09 -0.73 0.10
H 2.55 -1.56 -1.95
C -2.78 -2.30 -1.51
N -2.16 0.18 0.61
C 1.78 -1.53 -1.18
C -1.69 -1.52 -1.00
C -0.66 -1.22 -1.80
H -1.57 1.20 -1.78
N 0.41 1.87 -2.05
C 3.41 -1.31 2.13
H 1.06 2.85 -3.82
N -2.18 0.63 1.86
H 0.83 0.28 -3.40
H 1.60 -2.24 1.61
H -2.37 2.16 3.52
H 0.67 0.86 0.14
N -1.58 -2.02 1.36
H 0.69 3.89 -2.44
H -0.69 -1.58 -2.83
H 3.57 -1.89 3.03
H 4.15 -0.56 1.88
H 2.88 0.00 -0.06
C -1.00 1.91 -2.39
C 0.61 -0.54 -1.40
H -1.42 -2.24 3.42
C -1.60 -1.56 2.60
N -2.13 1.64 4.35
C 2.34 -1.50 1.35
C 1.02 0.59 -2.36

Rotational constants (GHz): 0.303, 0.195, 0.174